Bonds broken and formed (computed, gas phase, 298.15 K, bond dissociation enthalpies in kJ/mol, ±2 kJ/mol)

CC(=O)c1cc(C=O)[nH]n1 + OO -> O + CC(=O)c1cc(C(=O)O)[nH]n1
Broken: H-C in CC(=O)c1cc(C=O)[nH]n1 387.9, O-O in OO 209.5
Formed: H-O in O 496.4, C-O in CC(=O)c1cc(C(=O)O)[nH]n1 464.4
ΔH = 597.4 - 960.8 = -363.4 kJ/mol

CC(=O)c1cc(Cl)[nH]n1 + Cl -> O=C(CCl)c1cc(Cl)[nH]n1 + [H][H]
Broken: C-H in CC(=O)c1cc(Cl)[nH]n1 401.3, Cl-H in Cl 431.1
Formed: C-Cl in O=C(CCl)c1cc(Cl)[nH]n1 312.2, H-H in [H][H] 435.4
ΔH = 832.4 - 747.6 = 84.8 kJ/mol

CC(=O)c1cc(S(C)(=O)=O)[nH]n1 + C -> CC(C)=O + CS(=O)(=O)c1ccn[nH]1
Broken: C-C in CC(=O)c1cc(S(C)(=O)=O)[nH]n1 435.3, C-H in C 438.0
Formed: C-C in CC(C)=O 352.2, C-H in CS(=O)(=O)c1ccn[nH]1 494.3
ΔH = 873.3 - 846.5 = 26.8 kJ/mol

CC(=O)c1cc(S)n[nH]1 + Cl -> CC(=O)c1[nH]nc(S)c1Cl + [H][H]
Broken: C-H in CC(=O)c1cc(S)n[nH]1 506.8, Cl-H in Cl 431.1
Formed: C-Cl in CC(=O)c1[nH]nc(S)c1Cl 425.0, H-H in [H][H] 435.4
ΔH = 937.9 - 860.4 = 77.5 kJ/mol

CC(=O)c1cc([N+](=O)[O-])[nH]n1 + S -> CS + O=Cc1cc([N+](=O)[O-])[nH]n1
Broken: C-C in CC(=O)c1cc([N+](=O)[O-])[nH]n1 370.8, S-H in S 380.5
Formed: C-S in CS 311.1, C-H in O=Cc1cc([N+](=O)[O-])[nH]n1 387.9
ΔH = 751.3 - 699.0 = 52.3 kJ/mol